Computed positions (Å), relaxed molecules. Atoms in the order of the SMILES, hydrogens last

CC[C@@H]1O[C@H]1C(F)F

Positions:
C1 0.57 0.89 -2.26
C2 -0.15 1.04 -0.93
C3 0.27 -0.02 0.04
O4 -0.28 -1.33 -0.17
C5 -0.67 -0.61 0.99
C6 -0.16 -1.19 2.27
F7 -0.99 -2.18 2.68
F8 -0.17 -0.24 3.24
H9 0.26 1.65 -2.97
H10 0.36 -0.09 -2.70
H11 1.65 0.97 -2.14
H12 -1.23 0.97 -1.07
H13 0.06 2.02 -0.49
H14 1.33 -0.04 0.30
H15 -1.70 -0.27 1.02
H16 0.84 -1.60 2.18

C=CO[C@@H](/C=C\C1CCC1)c1cccs1

Positions:
C1 2.22 -1.78 1.55
C2 2.16 -0.74 2.38
O3 1.42 0.39 2.27
C4 0.62 0.52 1.10
C5 -0.62 -0.33 1.20
C6 -1.15 -1.06 0.22
C7 -0.63 -1.24 -1.17
C8 -1.55 -0.81 -2.34
C9 -1.06 -2.05 -3.13
C10 -0.64 -2.67 -1.78
C11 0.28 1.97 0.97
C12 0.78 3.03 1.69
C13 0.26 4.28 1.26
C14 -0.63 4.15 0.23
S15 -0.84 2.51 -0.22
H16 2.89 -2.59 1.79
H17 1.61 -1.88 0.66
H18 2.76 -0.70 3.28
H19 1.23 0.22 0.24
H20 -1.12 -0.26 2.15
H21 -2.08 -1.58 0.43
H22 0.35 -0.79 -1.30
H23 -1.40 0.18 -2.77
H24 -2.60 -0.92 -2.06
H25 -0.19 -1.80 -3.74
H26 -1.78 -2.59 -3.73
H27 -1.44 -3.26 -1.35
H28 0.29 -3.24 -1.73
H29 1.50 2.90 2.48
H30 0.52 5.23 1.70
H31 -1.17 4.92 -0.28

Double bonds: C1=C2, C5=C6
Aromatic bonds: C11:C12, C11:S15, C12:C13, C13:C14, C14:S15

C4 [C@@H]: H19, C5, C11 clockwise seen from O3
C5=C6 Z: C4 and C7 on the same side